A distorted molecule, calculated positions (Å) and forces (eV/Å, ±0.009). Atoms in the order of the SMILES, hydrogens last

FC[C@@H]1N[C@H]1Br

Energy above the relaxed shape: 0.97 eV

11
positions, forces
F -0.98 -2.09 -0.12 -0.47 -1.16 -1.15
C -0.07 -1.34 0.54 -6.53 2.36 3.51
C 0.28 -0.21 -0.20 2.27 3.56 -4.28
N 0.72 0.98 0.53 -2.23 -0.19 1.21
C -0.49 1.11 -0.27 0.61 -1.86 -0.03
Br -0.47 2.05 -1.98 0.00 -0.29 0.85
H -0.72 -0.91 1.45 1.90 -1.03 -1.35
H 0.68 -1.89 0.85 3.57 -2.68 1.48
H 0.92 -0.40 -1.12 -1.11 0.20 0.97
H 1.39 1.49 0.07 2.14 0.83 -1.01
H -1.41 1.20 0.29 -0.14 0.27 -0.20